Geometry and vibrations of C=CCOC/C=C\Br, C6H9BrO (calculated, gas phase, Å, at the energy minimum)

Harmonic vibrations (cm^-1): 26, 47, 96, 135, 182, 254, 332, 398, 439, 469, 551, 661, 674, 722, 922, 947, 951, 956, 976, 1009, 1025, 1068, 1120, 1190, 1227, 1292, 1315, 1326, 1333, 1380, 1404, 1463, 1501, 1503, 1670, 1693, 3016, 3048, 3097, 3103, 3142, 3158, 3164, 3227, 3236
Zero-point energy: 86.4 kcal/mol
Entropy at 298.15 K (vibrations below 60 cm^-1 counted as 60): 407.1 J/(mol K)
Rotational constants (GHz): 2.016, 0.829, 0.631

17
C=CCOC/C=C\Br C6H9BrO
H -0.34 -0.76 -2.68
C -0.66 -0.10 -1.88
Br -1.10 2.55 -0.90
C 1.03 -0.94 0.48
C 0.72 0.86 2.17
H 1.83 -1.67 0.56
C -1.07 -0.77 -0.60
H -1.94 -1.40 -0.79
H 0.32 -1.16 2.55
C -0.61 1.20 -2.13
H -1.34 -0.03 0.15
H 0.45 1.20 3.16
C 0.66 -0.42 1.83
H -0.30 1.61 -3.08
H 1.04 1.61 1.45
H 1.37 -0.12 -0.16
O -0.05 -1.64 -0.13